# Bonds broken and formed (computed, isolated molecules, 298.15 K, bond dissociation enthalpies in kJ/mol, machine-learned potential, ±2 kJ/mol)

CSC1CC(CN)CO1 + Cl (hydrogen chloride) -> CSC1OCC(CN)C1Cl + [H][H] (hydrogen)
Broken: C-H in CSC1CC(CN)CO1 409.5, Cl-H in Cl (hydrogen chloride) 431.1
Formed: C-Cl in CSC1OCC(CN)C1Cl 341.7, H-H in [H][H] (hydrogen) 435.4
ΔH = 840.6 - 777.1 = 63.5 kJ/mol

CSC1CC(O)CO1 + ClCl (chlorine) -> Cl (hydrogen chloride) + CSC1(Cl)CC(O)CO1
Broken: H-C in CSC1CC(O)CO1 386.0, Cl-Cl in ClCl (chlorine) 242.0
Formed: H-Cl in Cl (hydrogen chloride) 431.1, C-Cl in CSC1(Cl)CC(O)CO1 327.6
ΔH = 628.0 - 758.7 = -130.7 kJ/mol

CSC1CCOC1 + ClCl (chlorine) -> CSC1COC(Cl)C1 + Cl (hydrogen chloride)
Broken: C-H in CSC1CCOC1 393.6, Cl-Cl in ClCl (chlorine) 242.0
Formed: C-Cl in CSC1COC(Cl)C1 349.6, H-Cl in Cl (hydrogen chloride) 431.1
ΔH = 635.6 - 780.7 = -145.1 kJ/mol